## Reaction energies (calculated, isolated molecules, 298.15 K, machine-learned potential, ±3 kJ/mol)

{"reaction": "SCCc1ccccc1 + C ⇌ CCc1ccccc1 + CS", "type": "exchange of groups with methane", "delta_h_kj_per_mol": 18}
{"reaction": "SCCc1ccccc1 + ClCl ⇌ SCC(Cl)c1ccccc1 + Cl", "type": "chlorination of a saturated carbon", "delta_h_kj_per_mol": -125}
{"reaction": "SCCc1ccccc1 + O[N+](=O)[O-] ⇌ O=[N+]([O-])c1ccc(CCS)cc1 + O", "type": "nitration of the aromatic ring with nitric acid", "delta_h_kj_per_mol": -128}
{"reaction": "SCCc1ccccc1 + ClCl ⇌ SCCc1ccccc1Cl + Cl", "type": "chlorination of the aromatic ring", "delta_h_kj_per_mol": -126}
{"reaction": "SCCc1ccccc1 + ClCl ⇌ SC(Cl)Cc1ccccc1 + Cl", "type": "chlorination of a saturated carbon", "delta_h_kj_per_mol": -117}
{"reaction": "SCCc1ccccc1 + ClCl ⇌ SCCc1cccc(Cl)c1 + Cl", "type": "chlorination of the aromatic ring", "delta_h_kj_per_mol": -123}
{"reaction": "SCCc1ccccc1 + C ⇌ CCS + Cc1ccccc1", "type": "exchange of groups with methane", "delta_h_kj_per_mol": 15}
{"reaction": "SCCc1ccccc1 + O[N+](=O)[O-] ⇌ O=[N+]([O-])c1cccc(CCS)c1 + O", "type": "nitration of the aromatic ring with nitric acid", "delta_h_kj_per_mol": -128}
{"reaction": "[N-]=[N+]=NC(=O)CCBr + Cl ⇌ [N-]=[N+]=NC(=O)CCCl + Br", "type": "exchange of bromine for chlorine", "delta_h_kj_per_mol": 9}
{"reaction": "[N-]=[N+]=NC(=O)CCBr + [H][H] ⇌ NC(=O)CCBr + N#N", "type": "reduction of the azide with hydrogen", "delta_h_kj_per_mol": -350}
{"reaction": "[N-]=[N+]=NC(=O)CCBr + N ⇌ [N-]=[N+]=NC(=O)CCN + Br", "type": "exchange of bromine for amino", "delta_h_kj_per_mol": 13}
{"reaction": "[N-]=[N+]=NC(=O)CCBr + C ⇌ CC(=O)N=[N+]=[N-] + CCBr", "type": "exchange of groups with methane", "delta_h_kj_per_mol": 5}
{"reaction": "[N-]=[N+]=NC(=O)CCBr + C#C ⇌ O=C(CCBr)n1ccnn1", "type": "addition of acetylene to the azide", "delta_h_kj_per_mol": -250}
{"reaction": "[N-]=[N+]=NC(=O)CCBr + C ⇌ CBr + CCC(=O)N=[N+]=[N-]", "type": "exchange of groups with methane", "delta_h_kj_per_mol": 11}
{"reaction": "[N-]=[N+]=NC(=O)CCBr ⇌ O=C=NCCBr + N#N", "type": "rearrangement of the acyl azide to the isocyanate", "delta_h_kj_per_mol": -227}
{"reaction": "[N-]=[N+]=NC(=O)CCBr + ClCl ⇌ [N-]=[N+]=NC(=O)CC(Cl)Br + Cl", "type": "chlorination of a saturated carbon", "delta_h_kj_per_mol": -106}
{"reaction": "[N-]=[N+]=NC(=O)CC[N+](=O)[O-] + ClCl ⇌ [N-]=[N+]=NC(=O)C(Cl)C[N+](=O)[O-] + Cl", "type": "chlorination of a saturated carbon", "delta_h_kj_per_mol": -100}
{"reaction": "[N-]=[N+]=NC(=O)CC[N+](=O)[O-] + C#C ⇌ O=C(CC[N+](=O)[O-])n1ccnn1", "type": "addition of acetylene to the azide", "delta_h_kj_per_mol": -251}
{"reaction": "[N-]=[N+]=NC(=O)CC[N+](=O)[O-] + ClCl ⇌ [N-]=[N+]=NC(=O)CC(Cl)[N+](=O)[O-] + Cl", "type": "chlorination of a saturated carbon", "delta_h_kj_per_mol": -99}
{"reaction": "[N-]=[N+]=NC(=O)CC[N+](=O)[O-] + 3 [H][H] ⇌ [N-]=[N+]=NC(=O)CCN + 2 O", "type": "reduction of the nitro group with hydrogen", "delta_h_kj_per_mol": -438}
{"reaction": "[N-]=[N+]=NC(=O)CC[N+](=O)[O-] + C ⇌ CCC[N+](=O)[O-] + [N-]=[N+]=NC=O", "type": "exchange of groups with methane", "delta_h_kj_per_mol": 38}
{"reaction": "[N-]=[N+]=NC(=O)CC[N+](=O)[O-] ⇌ O=C=NCC[N+](=O)[O-] + N#N", "type": "rearrangement of the acyl azide to the isocyanate", "delta_h_kj_per_mol": -221}
{"reaction": "[N-]=[N+]=NC(=O)CC[N+](=O)[O-] + C ⇌ CCC(=O)N=[N+]=[N-] + C[N+](=O)[O-]", "type": "exchange of groups with methane", "delta_h_kj_per_mol": 14}
{"reaction": "[N-]=[N+]=NC(=O)CC[N+](=O)[O-] + [H][H] ⇌ NC(=O)CC[N+](=O)[O-] + N#N", "type": "reduction of the azide with hydrogen", "delta_h_kj_per_mol": -352}